## Calculated torsional energies (gas phase, the rest relaxed at each angle, atoms numbered as in the SMILES, hydrogens last, ±0.1 kcal/mol)

### CC#C/C=C(/O)CC#CC

C4-C5-C7-C8 angle (degrees): relative energy (kcal/mol)
0: 6.2
60: 5.1
120: 0.9
180: 0.2
240: 0.9
300: 5.1

### CC(C)(C)[C@@H](Cl)CCl

C2-C5-C7-Cl8 angle (degrees): relative energy (kcal/mol)
0: 8.5
60: 1.7
120: 2.2
180: 0.5
240: 6.7
300: 1.5